Geometry and vibrations (calculated, gas phase, Å, at the energy minimum)

O=S(=O)([C@H]1CCCNC1)[C@@H]1NCC[C@@H](S)N1, C9H19N3O2S2

35
O=S(=O)([C@H]1CCCNC1)[C@@H]1NCC[C@@H](S)N1 C9H19N3O2S2
O 2.055 -0.975 0.458
S 1.756 -0.025 -0.588
O 2.819 0.555 -1.364
C 0.743 -0.905 -1.822
C 0.013 -2.149 -1.319
C -1.377 -1.867 -0.762
C -2.165 -0.972 -1.705
N -1.410 0.261 -1.934
C -0.163 0.001 -2.646
C 0.839 1.412 0.167
N 1.797 1.998 1.060
C 1.826 1.418 2.404
C 0.434 1.226 2.998
C -0.418 0.428 2.027
S -2.169 0.341 2.528
N -0.432 1.121 0.752
H 1.570 -1.222 -2.461
H 0.635 -2.662 -0.588
H -0.086 -2.812 -2.183
H -1.312 -1.390 0.216
H -1.910 -2.807 -0.618
H -3.127 -0.710 -1.268
H -2.352 -1.509 -2.647
H -1.970 0.917 -2.461
H -0.344 -0.510 -3.603
H 0.336 0.944 -2.869
H 0.696 2.071 -0.689
H 1.638 2.994 1.100
H 2.425 2.078 3.028
H 2.341 0.460 2.349
H -0.048 2.192 3.162
H 0.494 0.705 3.954
H -0.040 -0.598 1.958
H -2.036 -0.735 3.312
H -1.058 0.728 0.056

Harmonic vibrations (cm^-1): 43, 49, 78, 110, 128, 146, 180, 196, 215, 230, 250, 265, 284, 296, 328, 369, 376, 402, 460, 472, 484, 496, 506, 535, 584, 653, 698, 734, 763, 787, 797, 846, 848, 874, 881, 905, 911, 925, 952, 980, 985, 1037, 1042, 1075, 1078, 1109, 1116, 1137, 1143, 1169, 1181, 1188, 1198, 1212, 1233, 1254, 1273, 1287, 1302, 1319, 1328, 1337, 1341, 1352, 1362, 1377, 1384, 1393, 1396, 1406, 1426, 1475, 1483, 1485, 1495, 1497, 1502, 1506, 1507, 1519, 2705, 2952, 2957, 3006, 3026, 3044, 3057, 3060, 3074, 3085, 3092, 3093, 3100, 3106, 3114, 3126, 3469, 3538, 3561
Zero-point energy: 784 kJ/mol
Entropy at 298.15 K (vibrations below 60 cm^-1 counted as 60): 523.2 J/(mol K)
Rotational constants (GHz): 0.549, 0.444, 0.301

O=S(=O)([C@H]1[C@H]2CCCC[C@H]21)[C@H]1CCCc2ccccc21, C17H22O2S

42
O=S(=O)([C@H]1[C@H]2CCCC[C@H]21)[C@H]1CCCc2ccccc21 C17H22O2S
O -1.633 -1.737 -0.592
S -0.840 -0.672 -1.144
O -0.640 -0.626 -2.567
C 0.754 -0.619 -0.416
C 1.226 -1.290 0.857
C 0.371 -2.212 1.714
C 0.692 -3.677 1.428
C 0.438 -3.991 -0.040
C 1.369 -3.188 -0.957
C 1.712 -1.787 -0.481
C -1.649 0.890 -0.688
C -2.258 0.847 0.710
C -1.232 1.172 1.786
C -0.679 2.573 1.572
C -0.264 2.838 0.145
C 0.589 3.911 -0.125
C 0.957 4.234 -1.422
C 0.463 3.482 -2.484
C -0.383 2.413 -2.234
C -0.746 2.076 -0.926
H 1.194 0.343 -0.645
H 1.920 -0.672 1.411
H -0.689 -2.043 1.535
H 0.564 -1.978 2.762
H 1.738 -3.878 1.679
H 0.078 -4.318 2.061
H 0.598 -5.052 -0.234
H -0.602 -3.769 -0.272
H 0.968 -3.150 -1.971
H 2.321 -3.718 -1.018
H 2.704 -1.468 -0.771
H -2.446 0.884 -1.437
H -3.054 1.595 0.741
H -2.717 -0.126 0.873
H -1.690 1.099 2.772
H -0.421 0.444 1.757
H 0.169 2.759 2.232
H -1.447 3.304 1.844
H 0.963 4.500 0.704
H 1.621 5.067 -1.605
H 0.737 3.727 -3.501
H -0.757 1.813 -3.052

Harmonic vibrations (cm^-1): 29, 33, 63, 79, 98, 125, 153, 180, 189, 209, 255, 281, 292, 325, 333, 353, 375, 416, 428, 456, 464, 473, 495, 536, 555, 571, 596, 637, 653, 701, 720, 734, 752, 758, 786, 795, 823, 827, 856, 876, 893, 900, 923, 952, 962, 974, 979, 989, 1004, 1019, 1027, 1042, 1058, 1080, 1096, 1104, 1118, 1126, 1140, 1154, 1169, 1173, 1179, 1187, 1193, 1210, 1215, 1239, 1256, 1260, 1276, 1301, 1312, 1314, 1330, 1341, 1350, 1354, 1364, 1376, 1379, 1381, 1388, 1396, 1397, 1400, 1438, 1480, 1487, 1492, 1494, 1495, 1496, 1505, 1514, 1531, 1625, 1652, 3015, 3017, 3032, 3036, 3047, 3056, 3058, 3060, 3073, 3080, 3082, 3108, 3110, 3114, 3124, 3147, 3155, 3168, 3168, 3188, 3199, 3209
Zero-point energy: 951 kJ/mol
Entropy at 298.15 K (vibrations below 60 cm^-1 counted as 60): 550.4 J/(mol K)
Rotational constants (GHz): 0.606, 0.238, 0.222

O=S(=O)([C@H]1CCCc2n[nH]nc2NC1)[C@H]1NCCc2ncoc21, C13H18N6O3S

41
O=S(=O)([C@H]1CCCc2n[nH]nc2NC1)[C@H]1NCCc2ncoc21 C13H18N6O3S
O -0.630 2.014 2.646
S -0.279 2.078 1.253
O -0.438 3.310 0.535
C -1.124 0.750 0.388
C -2.595 0.762 0.821
C -3.286 -0.596 0.698
C -3.245 -1.280 -0.676
C -1.962 -1.993 -0.960
N -1.862 -3.309 -0.743
N -0.610 -3.589 -1.036
N 0.148 -2.569 -1.432
C -0.698 -1.540 -1.399
N -0.303 -0.273 -1.785
C -0.947 0.861 -1.146
C 1.480 1.625 1.233
N 1.591 0.342 1.905
C 2.869 -0.355 1.726
C 3.028 -0.800 0.274
C 2.755 0.396 -0.565
N 3.162 0.647 -1.873
C 2.723 1.840 -2.107
O 2.055 2.424 -1.083
C 2.079 1.470 -0.108
H -0.626 -0.145 0.769
H -2.665 1.079 1.860
H -3.123 1.508 0.222
H -4.331 -0.449 0.977
H -2.860 -1.282 1.434
H -3.473 -0.565 -1.467
H -4.028 -2.037 -0.704
H -0.253 -4.525 -0.998
H 0.701 -0.203 -1.839
H -1.934 1.000 -1.584
H -0.380 1.752 -1.406
H 1.920 2.478 1.771
H 1.366 0.464 2.883
H 3.724 0.276 2.001
H 2.858 -1.216 2.391
H 2.330 -1.604 0.035
H 4.040 -1.165 0.095
H 2.823 2.420 -3.006

Harmonic vibrations (cm^-1): 23, 39, 54, 70, 104, 116, 122, 162, 181, 202, 210, 233, 247, 271, 286, 296, 308, 323, 346, 384, 408, 419, 438, 444, 460, 488, 517, 527, 554, 559, 593, 643, 674, 689, 691, 700, 713, 742, 760, 767, 833, 844, 854, 859, 870, 910, 919, 940, 952, 966, 990, 1010, 1024, 1059, 1078, 1084, 1107, 1122, 1135, 1149, 1157, 1162, 1175, 1182, 1200, 1206, 1238, 1243, 1250, 1263, 1278, 1281, 1288, 1290, 1311, 1320, 1329, 1359, 1361, 1369, 1378, 1392, 1396, 1403, 1408, 1434, 1467, 1487, 1488, 1490, 1490, 1495, 1504, 1511, 1519, 1538, 1575, 1600, 1686, 2968, 2981, 3034, 3038, 3050, 3051, 3062, 3076, 3084, 3104, 3105, 3107, 3110, 3129, 3286, 3557, 3588, 3694
Zero-point energy: 873 kJ/mol
Entropy at 298.15 K (vibrations below 60 cm^-1 counted as 60): 586.7 J/(mol K)
Rotational constants (GHz): 0.342, 0.245, 0.189

O=S(=O)([C@H]1CCNC1)[C@H]1CC[C@@H]2CCCOCC[C@@H]2C1, C15H27NO3S

47
O=S(=O)([C@H]1CCNC1)[C@H]1CC[C@@H]2CCCOCC[C@@H]2C1 C15H27NO3S
O -0.721 -1.121 -3.331
S -1.275 -1.268 -2.011
O -1.652 -2.576 -1.547
C -2.730 -0.245 -1.901
C -2.635 1.103 -2.645
C -3.797 1.043 -3.658
N -4.758 0.068 -3.145
C -3.916 -0.981 -2.583
C -0.084 -0.627 -0.843
C 0.401 0.779 -1.172
C 1.515 1.175 -0.204
C 1.072 1.046 1.256
C 2.106 1.638 2.221
C 3.465 0.932 2.309
C 3.565 -0.004 3.513
O 2.397 -0.751 3.779
C 2.173 -1.846 2.917
C 1.671 -1.467 1.527
C 0.580 -0.382 1.566
C -0.563 -0.725 0.600
H -2.930 -0.119 -0.837
H -2.768 1.927 -1.945
H -1.676 1.225 -3.142
H -3.428 0.679 -4.616
H -4.273 2.008 -3.820
H -5.292 0.495 -2.397
H -3.542 -1.599 -3.399
H -4.462 -1.618 -1.896
H 0.733 -1.340 -1.007
H 0.743 0.828 -2.205
H -0.429 1.482 -1.061
H 1.815 2.207 -0.397
H 2.394 0.555 -0.399
H 0.184 1.683 1.358
H 2.265 2.672 1.905
H 1.668 1.682 3.221
H 3.692 0.404 1.384
H 4.258 1.674 2.426
H 4.424 -0.677 3.407
H 3.717 0.595 4.411
H 3.082 -2.454 2.840
H 1.411 -2.443 3.418
H 1.266 -2.380 1.082
H 2.500 -1.170 0.887
H 0.163 -0.371 2.577
H -0.946 -1.725 0.801
H -1.381 -0.014 0.756

Harmonic vibrations (cm^-1): 20, 38, 54, 66, 87, 106, 140, 146, 179, 188, 219, 240, 243, 261, 295, 297, 311, 326, 351, 369, 401, 419, 442, 466, 484, 523, 545, 588, 591, 624, 635, 646, 741, 770, 784, 816, 844, 852, 858, 864, 888, 898, 905, 918, 924, 952, 958, 969, 992, 1015, 1018, 1026, 1041, 1052, 1061, 1067, 1071, 1081, 1114, 1125, 1126, 1137, 1149, 1158, 1169, 1180, 1202, 1223, 1240, 1243, 1253, 1269, 1276, 1279, 1287, 1289, 1294, 1310, 1317, 1327, 1335, 1338, 1343, 1349, 1352, 1358, 1367, 1374, 1380, 1383, 1388, 1397, 1406, 1417, 1420, 1428, 1470, 1486, 1487, 1489, 1495, 1497, 1497, 1500, 1505, 1508, 1514, 1524, 2980, 2998, 2999, 3017, 3025, 3028, 3030, 3032, 3036, 3041, 3047, 3062, 3064, 3066, 3072, 3074, 3075, 3080, 3087, 3096, 3098, 3103, 3112, 3122, 3136, 3152, 3499
Zero-point energy: 1105 kJ/mol
Entropy at 298.15 K (vibrations below 60 cm^-1 counted as 60): 582.3 J/(mol K)
Rotational constants (GHz): 0.796, 0.147, 0.139